Bond dissociation enthalpies (computed, gas phase, 298.15 K, machine-learned potential, ±0.02 eV)

O=Cc1c[nH]cc1NO:

bond	radicals formed	bond dissociation enthalpy (eV)
C-C	[CH]=O + ONc1[c]c[nH]c1	4.812
C-N	O=Cc1[c]c[nH]c1 + [NH]O	3.997
N-O	[NH]c1c[nH]cc1C=O + [OH]	2.105
C-H	O=[C]c1c[nH]cc1NO + [H]	3.939
C-H	O=Cc1[c][nH]cc1NO + [H]	5.202
N-H	O=CC1=C[N]C=C1NO + [H]	3.524
C-H	O=Cc1c[nH][c]c1NO + [H]	4.852
N-H	O=Cc1c[nH]cc1[N]O + [H]	3.264
O-H	[O]Nc1c[nH]cc1C=O + [H]	3.080

O=C1OC(Cl)CC1C1CC1:

bond	radicals formed	bond dissociation enthalpy (eV)
C-Cl	O=C1O[CH]CC1C1CC1 + [Cl]	3.632
C-C	O=C1[CH]CC(Cl)O1 + [CH]1CC1	4.092
C-H	O=C1O[C](Cl)CC1C1CC1 + [H]	4.244
C-H	O=C1OC(Cl)[CH]C1C1CC1 + [H]	4.322
C-H	O=C1OC(Cl)C[C]1C1CC1 + [H]	3.826
C-H	O=C1OC(Cl)CC1[C]1CC1 + [H]	4.597
C-H	O=C1OC(Cl)CC1C1[CH]C1 + [H]	4.725

O=C1CCC([N+](=O)[O-])CC1Cl:

bond	radicals formed	bond dissociation enthalpy (eV)
C-Cl	O=C1[CH]CC([N+](=O)[O-])CC1 + [Cl]	3.217
C-H	O=C1[CH]CC([N+](=O)[O-])CC1Cl + [H]	4.007
C-H	O=C1C[CH]C([N+](=O)[O-])CC1Cl + [H]	4.336
C-H	O=C1CC[C]([N+](=O)[O-])CC1Cl + [H]	4.138
C-H	O=C1CCC([N+](=O)[O-])[CH]C1Cl + [H]	4.309
C-H	O=C1CCC([N+](=O)[O-])C[C]1Cl + [H]	3.808
C-N	O=C1CC[CH]CC1Cl + O=[N+][O-]	2.632

O=C(O)CC(=O)C(=O)COc1ccccc1:

bond	radicals formed	bond dissociation enthalpy (eV)
C-O	O=[C]CC(=O)C(=O)COc1ccccc1 + [OH]	4.782
C-C	O=[C]O + [CH2]C(=O)C(=O)COc1ccccc1	3.689
C-C	[CH2]C(=O)O + O=[C]C(=O)COc1ccccc1	3.380
C-C	O=[C]CC(=O)O + O=[C]COc1ccccc1	3.275
C-C	O=[C]C(=O)CC(=O)O + [CH2]Oc1ccccc1	3.416
C-O	[CH2]C(=O)C(=O)CC(=O)O + [O]c1ccccc1	2.483
C-O	[O]CC(=O)C(=O)CC(=O)O + [c]1ccccc1	4.484
O-H	[O]C(=O)CC(=O)C(=O)COc1ccccc1 + [H]	4.866
C-H	O=C(O)[CH]C(=O)C(=O)COc1ccccc1 + [H]	4.145
C-H	O=C(O)CC(=O)C(=O)[CH]Oc1ccccc1 + [H]	3.646
C-H	O=C(O)CC(=O)C(=O)COc1[c]cccc1 + [H]	4.903
C-H	O=C(O)CC(=O)C(=O)COc1c[c]ccc1 + [H]	4.880
C-H	O=C(O)CC(=O)C(=O)COc1cc[c]cc1 + [H]	4.927